Computed conformers of CN(C)[C@H]1C[C@@H]2CCCC[C@]21S(N)(=O)=O (isolated molecules, atoms numbered as in the SMILES, hydrogens last, ±0.1 kcal/mol):

conformer: shape | energy above the lowest (kcal/mol)
- 1: C1-N2-C4-C5 63°; C10-C11-S12-N13 70°; C11-S12-N13-H34 117°; C5 on C6 equatorial; S12 on C11 axial; C4 on C11 equatorial | 0.00
- 2: C1-N2-C4-C5 63°; C10-C11-S12-N13 70°; C11-S12-N13-H34 64°; C5 on C6 equatorial; S12 on C11 axial; C4 on C11 equatorial | 1.14
- 3: C1-N2-C4-C5 62°; C10-C11-S12-N13 -55°; C11-S12-N13-H34 -123°; C5 on C6 equatorial; S12 on C11 axial; C4 on C11 equatorial | 2.54